Reaction thermochemistry, calculated (isolated molecules, 298.15 K, ±0.8 kcal/mol)

reaction: type | reaction enthalpy (kcal/mol)
CN(C)N1CC(C(=O)O)CC1=O + methanol (CO) -> COC(=O)C1CC(=O)N(N(C)C)C1 + water (O): esterification with methanol | -5.2
CN(C)N1CC(C(=O)O)CC1=O -> CN(C)N1CCCC1=O + carbon dioxide (O=C=O): loss of carbon dioxide | -6.6
CN(C)N1CC(C(=O)O)CC1=O + methylamine (CN) -> CNC(=O)C1CC(=O)N(N(C)C)C1 + water (O): condensation of the acid with methylamine | -7.3
CN(C)N1CC(C(=O)O)CC1=O + chlorine (ClCl) -> CN(C)N1C(=O)CC(C(=O)O)C1Cl + hydrogen chloride (Cl): chlorination of a saturated carbon | -32.8
CN(C)N1CC(C(=O)O)CC1=O + chlorine (ClCl) -> CN(C)N1CC(Cl)(C(=O)O)CC1=O + hydrogen chloride (Cl): chlorination of a saturated carbon | -26.5
CN(C)N1CC(C(=O)O)CC1=O + methane (C) -> CC1CC(=O)N(N(C)C)C1 + formic acid (O=CO): exchange of groups with methane | 7.8